Geometry and vibrations, computed (gas phase, Å, at the energy minimum)

Cl[C@](Br)(Oc1cc[nH]n1)c1cncnn1, C7H5BrClN5O:

Harmonic vibrations (cm^-1): 21, 25, 67, 78, 101, 178, 203, 218, 250, 262, 334, 347, 378, 406, 492, 495, 608, 641, 658, 690, 698, 752, 765, 781, 789, 863, 920, 942, 944, 996, 1009, 1053, 1075, 1092, 1119, 1128, 1175, 1227, 1238, 1300, 1323, 1405, 1416, 1443, 1497, 1509, 1560, 1583, 1599, 3214, 3218, 3273, 3306, 3697
Zero-point energy: 3.494 eV
Entropy at 298.15 K (vibrations below 60 cm^-1 counted as 60): 485.3 J/(mol K)
Rotational constants (GHz): 0.752, 0.299, 0.267

20
C7H5BrClN5O
H 0.4295 -1.3474 -1.8260
H 0.6792 0.8379 -5.3115
C 0.5234 0.7919 -4.2436
C -0.4165 0.0678 2.7042
N 0.5892 -0.4088 -3.6624
N 0.0827 1.9528 -2.3360
C -0.1447 0.8372 -0.2056
H -0.6711 -0.7248 4.7794
H -0.6794 1.1063 2.7417
C 0.1297 0.7965 -1.6923
H 0.0985 -2.8925 3.7072
C 0.0068 -0.7039 1.6061
O 0.2168 -0.3795 0.2937
N 0.2853 1.9578 -3.6475
N 0.2485 -1.9644 1.9132
C -0.4190 -0.8393 3.7407
Cl 0.7516 2.1728 0.5536
Br -2.0785 1.1665 0.0102
C 0.3872 -0.4067 -2.3544
N -0.0191 -2.0202 3.2292

Cl[C@H](Cc1nnn[nH]1)c1cnn[nH]1, C5H6ClN7:

Harmonic vibrations (cm^-1): 33, 76, 88, 112, 128, 193, 240, 307, 336, 374, 546, 595, 634, 688, 702, 706, 729, 733, 831, 842, 858, 958, 992, 1011, 1019, 1074, 1077, 1083, 1104, 1121, 1142, 1202, 1241, 1246, 1278, 1283, 1334, 1361, 1402, 1418, 1471, 1475, 1494, 1594, 1613, 3065, 3116, 3121, 3272, 3450, 3663
Zero-point energy: 3.684 eV
Entropy at 298.15 K (vibrations below 60 cm^-1 counted as 60): 434.0 J/(mol K)
Rotational constants (GHz): 1.275, 0.514, 0.416

19
C5H6ClN7
C 1.0690 -0.2441 -0.6136
H -0.4578 0.9310 -1.5555
H 1.7420 -0.3487 -1.4598
N -1.6285 1.7738 2.1834
Cl 2.1580 -0.0933 0.8196
C 0.2506 -1.4787 -0.5437
N -0.8240 2.7754 2.2201
N -1.3952 -2.8699 -0.0183
C 0.4630 -2.7113 -1.1128
N -0.5604 -3.5342 -0.7707
N -1.3737 0.9921 1.1004
C -0.3673 1.5506 0.4648
H 0.7171 3.3093 0.9849
C 0.2954 1.0689 -0.7794
H 0.9919 1.8332 -1.1206
H 1.2768 -3.0437 -1.7320
N -0.0252 2.6512 1.1458
N -0.9140 -1.6327 0.1265
H -1.4178 -0.9289 0.6608

ClC(Cl)Oc1nnoc1Br, C3HBrCl2N2O2:

Harmonic vibrations (cm^-1): 17, 40, 92, 168, 195, 257, 296, 338, 378, 486, 512, 645, 657, 705, 730, 759, 886, 985, 1049, 1128, 1235, 1271, 1335, 1345, 1423, 1654, 3144
Zero-point energy: 1.347 eV
Entropy at 298.15 K (vibrations below 60 cm^-1 counted as 60): 419.8 J/(mol K)
Rotational constants (GHz): 1.055, 0.429, 0.360

11
C3HBrCl2N2O2
N -1.4391 0.6203 -0.4712
N -2.3878 0.7218 0.3489
C 1.0642 -0.6544 -1.2889
C -0.2514 0.5105 0.1932
C -0.5240 0.5465 1.5206
O -1.8359 0.6917 1.6750
Br 0.5694 0.4423 2.9896
O 0.9468 0.4376 -0.4232
Cl 1.0835 -2.1782 -0.3770
H 0.2297 -0.7044 -1.9801
Cl 2.5447 -0.4338 -2.1868

Cl[C@H](Nc1ccoc1)O[C@H]1CSCO[C@H]1Br, C9H11BrClNO3S:

Harmonic vibrations (cm^-1): 19, 37, 55, 71, 80, 95, 133, 155, 204, 241, 247, 288, 340, 344, 375, 389, 422, 454, 514, 538, 568, 608, 652, 692, 698, 722, 748, 764, 776, 784, 833, 856, 874, 888, 947, 966, 992, 1011, 1032, 1057, 1089, 1100, 1118, 1144, 1176, 1178, 1225, 1251, 1264, 1279, 1283, 1288, 1311, 1347, 1354, 1377, 1392, 1406, 1409, 1470, 1482, 1505, 1550, 1656, 3063, 3068, 3076, 3086, 3138, 3154, 3157, 3258, 3290, 3297, 3604
Zero-point energy: 5.475 eV
Entropy at 298.15 K (vibrations below 60 cm^-1 counted as 60): 533.1 J/(mol K)
Rotational constants (GHz): 0.460, 0.207, 0.191

27
C9H11BrClNO3S
H -0.8253 1.4835 1.8715
Cl 2.4925 -1.7919 1.1589
N -0.0779 -1.3562 1.3237
H -2.5691 -2.4511 2.3537
H 0.9392 1.8788 -3.5829
C -0.3479 0.5872 -1.3570
O 2.1181 0.2991 -3.0047
H -0.4012 1.6710 -1.2601
O -2.6412 0.8045 2.6359
H 1.0805 0.5080 -4.7166
Br 2.3900 2.5467 -1.3557
O 1.1956 0.4229 0.5009
C 0.9865 0.0670 -0.8659
C -2.3764 -1.3928 2.3517
C 1.1451 -0.6131 1.4039
C -1.1957 -0.7241 1.8913
S -0.5714 0.0817 -3.0784
C 0.9706 0.7930 -3.6755
H 1.3200 -0.1561 2.3773
C 2.1787 0.5943 -1.6589
C -3.2044 -0.4140 2.7889
C -1.4068 0.6065 2.0819
H 3.1027 0.1777 -1.2741
H -4.1882 -0.4308 3.2193
H 1.0048 -1.0188 -0.9773
H -1.1532 0.1362 -0.7813
H 0.0345 -2.3093 1.6295